Computed conformers of FC(F)(F)[C@@]12CCC[C@@H](O[C@H]3OCN[C@H]4NCCC[C@H]43)[C@H]1CCO2 (gas phase, atoms numbered as in the SMILES, hydrogens last, ±0.4 kJ/mol)

{"conformer": "1", "shape": "F1-C2-C5-C6 69°; C8-C9-O10-C11 -71°; C9-O10-C11-O12 83°; C2 on C5 axial; O24 on C5 equatorial; O10 on C9 axial; C22 on C21 equatorial; O10 on C11 axial; N16 on C15 axial; C19 on C20 equatorial; N14 on C15 equatorial; C11 on C20 axial", "delta_e_kj_per_mol": 0.0}
{"conformer": "2", "shape": "F1-C2-C5-C6 -53°; C8-C9-O10-C11 -91°; C9-O10-C11-O12 63°", "delta_e_kj_per_mol": 0.2}
{"conformer": "3", "shape": "F1-C2-C5-C6 -175°; C8-C9-O10-C11 -137°; C9-O10-C11-O12 60°; C2 on C5 axial; O24 on C5 equatorial; O10 on C9 axial; C22 on C21 equatorial; O10 on C11 axial; N16 on C15 axial; C19 on C20 equatorial; N14 on C15 equatorial; C11 on C20 axial", "delta_e_kj_per_mol": 7.4}
{"conformer": "4", "shape": "F1-C2-C5-C6 -172°; C8-C9-O10-C11 -103°; C9-O10-C11-O12 63°", "delta_e_kj_per_mol": 10.6}